# Bond dissociation enthalpy by substituent, computed (gas phase, 298.15 K, from a machine-learned potential, ±0.6 kcal/mol)

substituent	molecule	product	bond dissociation enthalpy (kcal/mol)
trimethylsilyl	C[Si](C)(C)CNC(=O)CCc1ccccc1	C[Si](C)(C)C[NH] + O=[C]CCc1ccccc1	95.2
methoxycarbonyl	COC(=O)CNC(=O)CCc1ccccc1	COC(=O)C[NH] + O=[C]CCc1ccccc1	96.6
carboxy	O=C(O)CNC(=O)CCc1ccccc1	[NH]CC(=O)O + O=[C]CCc1ccccc1	97.3
acetyl	CC(=O)CNC(=O)CCc1ccccc1	CC(=O)C[NH] + O=[C]CCc1ccccc1	97.4
H	CNC(=O)CCc1ccccc1	C[NH] + O=[C]CCc1ccccc1	97.4
mercapto	O=C(CCc1ccccc1)NCS	O=[C]CCc1ccccc1 + [NH]CS	97.6
ethynyl	C#CCNC(=O)CCc1ccccc1	C#CC[NH] + O=[C]CCc1ccccc1	97.6
methoxy	COCNC(=O)CCc1ccccc1	COC[NH] + O=[C]CCc1ccccc1	97.8
methyl	CCNC(=O)CCc1ccccc1	CC[NH] + O=[C]CCc1ccccc1	97.8
ethyl	CCCNC(=O)CCc1ccccc1	CCC[NH] + O=[C]CCc1ccccc1	98.0
tert-butyl	CC(C)(C)CNC(=O)CCc1ccccc1	CC(C)(C)C[NH] + O=[C]CCc1ccccc1	98.1
amino	NCNC(=O)CCc1ccccc1	[NH]CN + O=[C]CCc1ccccc1	98.3
hydroxy	O=C(CCc1ccccc1)NCO	O=[C]CCc1ccccc1 + [NH]CO	98.4
dimethylamino	CN(C)CNC(=O)CCc1ccccc1	CN(C)C[NH] + O=[C]CCc1ccccc1	98.4
cyano	N#CCNC(=O)CCc1ccccc1	N#CC[NH] + O=[C]CCc1ccccc1	98.5
formyl	O=CCNC(=O)CCc1ccccc1	[NH]CC=O + O=[C]CCc1ccccc1	98.6
vinyl	C=CCNC(=O)CCc1ccccc1	C=CC[NH] + O=[C]CCc1ccccc1	98.8
isopropyl	CC(C)CNC(=O)CCc1ccccc1	CC(C)C[NH] + O=[C]CCc1ccccc1	99.1
hydroxymethyl	O=C(CCc1ccccc1)NCCO	O=[C]CCc1ccccc1 + [NH]CCO	99.5
phenyl	O=C(CCc1ccccc1)NCc1ccccc1	O=[C]CCc1ccccc1 + [NH]Cc1ccccc1	99.7